# Electron affinities of radicals, calculated (gas phase, 298.15 K, machine-learned potential, ±3 kJ/mol)

| radical | anion | electron affinity (kJ/mol) |
| --- | --- | --- |
| C[CH]C(=O)Nc1cccc(-c2ccccc2)c1 | C[CH-]C(=O)Nc1cccc(-c2ccccc2)c1 | 172.0 |
| CCC(=O)[N]c1cccc(-c2ccccc2)c1 | CCC(=O)[N-]c1cccc(-c2ccccc2)c1 | 266.6 |